## Enthalpies of isomers, computed (isolated molecules, 298.15 K)

### C5H12N2S (±1.5 kJ/mol)

isomer         relative enthalpy (kJ/mol)
CSCN(C)/C=C\N  23.3
CSC/N=C/CCN    0.0

### C12H14O3 (±1 kJ/mol)

isomer                     relative enthalpy (kJ/mol)
CC(=O)Oc1cccc(/C=C/CCO)c1  1.5
CC(=O)Oc1cccc(/C=C\CCO)c1  0.0

### C2H5BBrF (±1 kJ/mol)

isomer  relative enthalpy (kJ/mol)
FCBCBr  101.0
FCCBBr  0.0

### C21H32N2O (±4 kJ/mol)

isomer                                                    relative enthalpy (kJ/mol)
c1ccc2c(c1)CCC[C@@H](CN[C@H]1CC[C@@H]3CCOC[C@H]3N1)CC2    54.5
CC(C)(C)c1ccccc1O[C@@]12CCCC[C@]13NCC[C@@H]3NCC2          38.9
c1ccc(N[C@@H]2CCCCO2)c(NC[C@@H]2CC[C@@H]3CCCC[C@@H]32)c1  8.5
CC(=O)N[C@@H]1CC[C@@H](C(C)(C)C)CC[C@H](/C=N/c2ccccc2)C1  0.0

### C6H10O3 (±0.8 kJ/mol)

isomer                     relative enthalpy (kJ/mol)
C=CC[C@@H](O)[C@@H](O)C=O  2.2
C=CC[C@@H](O)[C@H](O)C=O   0.0

### C15H26N2O5 (±4 kJ/mol)

isomer                                                         relative enthalpy (kJ/mol)
CC[C@@]1([N+](=O)[O-])CC[C@@]2(COC3CCOCC3)[C@H](N)OC[C@H]21    212.0
CC[C@@H](C)[C@@H]1CCC[C@H](C(=O)O[C@]2([N+](=O)[O-])NCCCO2)C1  125.3
O=C(OCOC1(OCCCO)CC1)[C@@]12CNC[C@@H]1CCCN2                     82.0
COC(=O)[C@@]12C[C@@H](O[C@H]3CC[C@H](OC)CN3)CC[C@@H]1OCN2      0.0